Enthalpies of isomers, computed (isolated molecules, 298.15 K)

C16H15BrN2O2S (±1.3 kJ/mol):

| isomer | ΔH relative to the lowest isomer listed (kJ/mol) |
| --- | --- |
| C#Cc1nc2c(o1)[C@H](S[C@@H](Br)c1ncccc1O)CCCC2 | 1.9 |
| C#Cc1nc2c(o1)[C@H](S[C@H](Br)c1ncccc1O)CCCC2 | 0.0 |

C9H6N2O4 (±3 kJ/mol):

| isomer | ΔH relative to the lowest isomer listed (kJ/mol) |
| --- | --- |
| O=[N+]([O-])C#CCc1ccc([N+](=O)[O-])cc1 | 588.9 |
| NC(=O)c1cc2ccc([N+](=O)[O-])cc2o1 | 52.8 |
| O=C(O)c1cccc2cc([N+](=O)[O-])[nH]c12 | 0.0 |

C8H13NO2 (±2 kJ/mol):

| isomer | ΔH relative to the lowest isomer listed (kJ/mol) |
| --- | --- |
| CC(=O)O[C@H]1N[C@H]1C1CCC1 | 51.3 |
| NCC(=O)CC(=O)C1CCC1 | 0.0 |

C13H20ClN3O (±1.2 kJ/mol):

| isomer | ΔH relative to the lowest isomer listed (kJ/mol) |
| --- | --- |
| C#C[C@H]1[C@H]2OCNC[C@@H]2[C@@H](N)[C@@]1(Cl)C(=C)N(C)C | 33.1 |
| C#C[C@H]1[C@H]2OCNC[C@@H]2[C@H](N)[C@@]1(Cl)C(=C)N(C)C | 27.3 |
| C#C[C@H]1[C@H]2OCNC[C@H]2[C@@H](N)[C@]1(Cl)C(=C)N(C)C | 8.5 |
| C#C[C@H]1[C@H]2OCNC[C@H]2[C@H](N)[C@@]1(Cl)C(=C)N(C)C | 0.0 |